# Reaction enthalpies from bond strengths, calculated (gas phase, 298.15 K, bond dissociation enthalpies in kJ/mol, from a machine-learned potential, ±3 kJ/mol)

CS(=O)(=O)c1cccc2ccc(Br)cc12 + Cl → CS(=O)(=O)c1cccc2ccc(Cl)cc12 + Br
Broken: C-Br in CS(=O)(=O)c1cccc2ccc(Br)cc12 342.7, Cl-H in Cl 431.1
Formed: C-Cl in CS(=O)(=O)c1cccc2ccc(Cl)cc12 404.6, Br-H in Br 364.7
ΔH = 773.8 - 769.3 = 4.5 kJ/mol